# Reaction enthalpies from bond strengths, computed (gas phase, 298.15 K, bond dissociation enthalpies in kcal/mol, machine-learned potential, ±0.5 kcal/mol)

C=CC(CCl)OC(C)=O + [H][H] → CC(=O)O + C=CCCCl: ΔH -16.6 kcal/mol
  broken: O-C in C=CC(CCl)OC(C)=O 74.6, H-H in [H][H] 104.1
  formed: O-H in CC(=O)O 109.3, C-H in C=CCCCl 86.0

C=CC(CO)OC(=O)CB(O)O + C → CO + C=CC(C)OC(=O)CB(O)O: ΔH 7.2 kcal/mol
  broken: O-C in C=CC(CO)OC(=O)CB(O)O 97.6, C-H in C 104.7
  formed: O-C in CO 91.8, C-H in C=CC(C)OC(=O)CB(O)O 103.3